## Reaction enthalpies from bond strengths (computed, gas phase, 298.15 K, bond dissociation enthalpies in kJ/mol, machine-learned potential, ±2 kJ/mol)

CC(OO)c1ccco1 + ClCl (chlorine) → Cl (hydrogen chloride) + CC(OO)c1occc1Cl; broken H-C in CC(OO)c1ccco1 502.8, Cl-Cl in ClCl (chlorine) 242.0; formed H-Cl in Cl (hydrogen chloride) 431.1, C-Cl in CC(OO)c1occc1Cl 423.2; ΔH 744.8 - 854.3 = -109.5 kJ/mol

COC(=O)C1C2CC21 + N (ammonia) → NC(=O)C1C2CC21 + CO (methanol); broken C-O in COC(=O)C1C2CC21 420.9, N-H in N (ammonia) 448.6; formed C-N in NC(=O)C1C2CC21 415.3, O-H in CO (methanol) 438.1; ΔH 869.5 - 853.4 = 16.1 kJ/mol